Computed positions (Å) and forces (eV/Å, ±0.009), a distorted molecule. Atoms in the order of the SMILES, hydrogens last

**C#CCCN(C)/C=C/C1CCC1**

Energy above the relaxed shape: 0.479 eV

29
positions, forces
C -3.467 4.332 -0.579 0.405 -0.656 -0.160
C -2.595 3.498 -0.717 -0.373 0.639 0.056
C -1.470 2.567 -0.813 -2.036 -2.311 0.220
C -0.600 2.620 0.426 0.186 -0.272 0.152
N 0.499 1.687 0.378 -0.588 -1.529 0.903
C 1.468 1.889 -0.621 2.730 1.882 0.712
C 0.188 0.335 0.644 -1.141 1.335 0.603
C 0.756 -0.749 0.134 0.562 -0.900 -0.152
C 0.401 -2.154 0.540 -0.061 1.343 -0.614
C 0.094 -3.197 -0.546 0.568 -0.168 -0.357
C 0.782 -4.244 0.378 -0.110 -1.579 -1.297
C 1.476 -3.080 1.063 1.266 -0.439 1.871
H -4.302 4.987 -0.510 0.109 0.020 0.040
H -1.912 1.475 -0.864 0.808 1.960 -0.111
H -0.933 2.734 -1.732 0.359 0.079 -0.192
H -1.181 2.413 1.335 0.021 0.098 -0.356
H -0.204 3.617 0.501 0.295 0.481 0.242
H 2.456 1.410 -0.291 -1.325 0.550 -0.592
H 1.665 3.013 -0.657 -0.135 -1.401 -0.192
H 1.219 1.548 -1.606 -0.255 -0.372 -0.692
H -0.639 0.232 1.362 0.359 0.006 -0.273
H 1.580 -0.634 -0.559 0.015 -0.110 -0.165
H -0.405 -2.116 1.236 -0.729 0.003 0.606
H 0.693 -2.989 -1.441 0.042 -0.119 0.221
H -0.919 -3.356 -0.879 -0.406 -0.016 0.130
H 1.393 -5.044 -0.151 -0.630 1.009 0.821
H 0.033 -4.747 1.011 0.350 0.247 -0.130
H 2.441 -2.871 0.584 -0.162 -0.005 0.161
H 1.627 -3.155 2.191 -0.124 0.223 -1.457